# Computed geometry and vibrations of C=Cc1ccccc1C(=O)COCC, C12H14O2 (isolated molecules, Å, at the energy minimum)

Vibrational wavenumbers, cm⁻¹: 28, 35, 68, 94, 106, 122, 178, 201, 248, 272, 278, 289, 356, 403, 423, 469, 480, 554, 566, 598, 651, 668, 712, 776, 785, 812, 826, 876, 894, 932, 972, 1002, 1007, 1009, 1042, 1054, 1063, 1084, 1140, 1147, 1175, 1182, 1189, 1229, 1271, 1301, 1312, 1316, 1328, 1340, 1370, 1405, 1442, 1454, 1480, 1483, 1493, 1508, 1520, 1529, 1610, 1646, 1676, 1738, 2987, 3022, 3027, 3050, 3088, 3132, 3136, 3153, 3184, 3194, 3197, 3206, 3218, 3246
Zero-point energy: 6.327 eV
Entropy at 298.15 K (vibrations below 60 cm^-1 counted as 60): 488.6 J/(mol K)
Rotational constants (GHz): 0.899, 0.525, 0.429

28
C=Cc1ccccc1C(=O)COCC C12H14O2
H 3.574 0.046 -3.082
H 1.241 0.950 2.879
O 2.415 -0.203 1.065
C 0.760 -0.832 -1.275
H -2.649 1.838 0.748
H 2.435 -1.374 -3.388
H -2.041 3.499 0.757
C -0.832 -1.494 0.440
H -1.843 -2.583 -2.595
C 1.205 -0.263 1.147
H 2.328 0.687 -1.126
C 2.693 -0.508 -2.794
C 1.985 -0.147 -1.720
C -1.230 -2.108 -1.842
C -2.058 2.560 1.308
H 0.402 -0.591 3.103
C 0.534 0.252 2.422
O -0.730 0.833 2.237
C 0.357 -0.855 0.076
H -0.175 1.866 0.533
H -2.535 2.729 2.271
H -0.039 2.764 2.052
C -0.068 -1.450 -2.217
H -2.522 -2.641 -0.207
H 0.201 -1.394 -3.263
C -1.615 -2.137 -0.506
H -1.142 -1.490 1.475
C -0.655 2.044 1.502